Computed isomers of C8H12O (gas phase, 298.15 K, machine-learned potential, ±0.8 kJ/mol)

isomer	relative enthalpy (kJ/mol)
O=C[C@H]1CC[C@@H]1C1CC1	0.0
O=C[C@H]1CC[C@H]1C1CC1	3.2